Enthalpies of isomers (calculated, gas phase, 298.15 K)

**C7H8O (±0.8 kJ/mol)**

{"isomer": "C#C/C=C\\C=C\\OC", "enthalpy_above_the_lowest_of_these_kj_per_mol": 0}
{"isomer": "C#C/C=C/C=C/OC", "enthalpy_above_the_lowest_of_these_kj_per_mol": 3}
{"isomer": "C#C/C=C\\C=C/OC", "enthalpy_above_the_lowest_of_these_kj_per_mol": 8}
{"isomer": "C#C/C=C/C=C\\OC", "enthalpy_above_the_lowest_of_these_kj_per_mol": 10}

**C5H9FN2O2 (±1.9 kJ/mol)**

{"isomer": "CC(=O)CNC(=O)[C@H](N)F", "enthalpy_above_the_lowest_of_these_kj_per_mol": 0}
{"isomer": "CC(=O)[C@H](N)C(=O)NCF", "enthalpy_above_the_lowest_of_these_kj_per_mol": 2}
{"isomer": "NC(=O)N1CCO[C@H](F)C1", "enthalpy_above_the_lowest_of_these_kj_per_mol": 6}
{"isomer": "COC(=O)[C@]1(F)CNCN1", "enthalpy_above_the_lowest_of_these_kj_per_mol": 71}
{"isomer": "COC(=O)N1C[C@H](F)[C@H]1N", "enthalpy_above_the_lowest_of_these_kj_per_mol": 89}
{"isomer": "O=C(O)N1CCN(F)CC1", "enthalpy_above_the_lowest_of_these_kj_per_mol": 159}
{"isomer": "NC(=O)[C@H]1CN(F)CCO1", "enthalpy_above_the_lowest_of_these_kj_per_mol": 209}
{"isomer": "O/N=C\\[C@H]1N[C@H](F)CCO1", "enthalpy_above_the_lowest_of_these_kj_per_mol": 231}
{"isomer": "O=[N+]([O-])N1CCC(F)CC1", "enthalpy_above_the_lowest_of_these_kj_per_mol": 336}
{"isomer": "O/N=C(\\F)[C@H]1CC[C@@H]1NO", "enthalpy_above_the_lowest_of_these_kj_per_mol": 420}
{"isomer": "O=[N+]([O-])C1CCN(F)CC1", "enthalpy_above_the_lowest_of_these_kj_per_mol": 467}

**C11H15ClO2 (±1 kJ/mol)**

{"isomer": "O=C[C@]1(Cl)CC[C@@H]2C[C@H]3OCCC[C@@]231", "enthalpy_above_the_lowest_of_these_kj_per_mol": 0}
{"isomer": "O=C[C@]1(Cl)CC[C@H]2C[C@H]3OCCC[C@]231", "enthalpy_above_the_lowest_of_these_kj_per_mol": 66}
{"isomer": "O=C[C@]1(Cl)CC[C@H]2C[C@@H]3OCCC[C@@]231", "enthalpy_above_the_lowest_of_these_kj_per_mol": 274}
{"isomer": "O=C[C@]1(Cl)CC[C@@H]2C[C@H]3OCCC[C@]231", "enthalpy_above_the_lowest_of_these_kj_per_mol": 282}

**C15H11N3O3 (±1.3 kJ/mol)**

{"isomer": "O=C(Cc1ccc(/C=N/O)cc1)c1ccc2nonc2c1", "enthalpy_above_the_lowest_of_these_kj_per_mol": 0}
{"isomer": "O=C(Cc1ccc(/C=N\\O)cc1)c1ccc2nonc2c1", "enthalpy_above_the_lowest_of_these_kj_per_mol": 9}

**C13H21ClO2S (±1.1 kJ/mol)**

{"isomer": "CCO[C@H]1CC[C@H](C(C)=O)[C@H]2C[C@H](Cl)CS[C@H]21", "enthalpy_above_the_lowest_of_these_kj_per_mol": 0}
{"isomer": "CCO[C@H]1CC[C@@H](C(C)=O)[C@H]2C[C@@H](Cl)CS[C@H]21", "enthalpy_above_the_lowest_of_these_kj_per_mol": 5}
{"isomer": "CCO[C@H]1CC[C@H](C(C)=O)[C@@H]2C[C@H](Cl)CS[C@H]21", "enthalpy_above_the_lowest_of_these_kj_per_mol": 27}
{"isomer": "CCO[C@H]1CC[C@H](C(C)=O)[C@@H]2C[C@@H](Cl)CS[C@@H]21", "enthalpy_above_the_lowest_of_these_kj_per_mol": 29}

**C13H13N3O2S (±3 kJ/mol)**

{"isomer": "O=S(=O)(Nc1ccncc1)c1cccc2c1CCN2", "enthalpy_above_the_lowest_of_these_kj_per_mol": 0}
{"isomer": "CNc1cccc(/C=N/c2nscc2C(=O)OC)c1", "enthalpy_above_the_lowest_of_these_kj_per_mol": 10}
{"isomer": "O=S(=O)(c1ccccc1)c1cncc2c1NCNC2", "enthalpy_above_the_lowest_of_these_kj_per_mol": 20}
{"isomer": "COc1[nH]cnc1/C(S)=C/CC(=O)c1ccccn1", "enthalpy_above_the_lowest_of_these_kj_per_mol": 75}
{"isomer": "CCc1nnc(O[C@H](c2ccccc2)[C@@H](O)C#N)s1", "enthalpy_above_the_lowest_of_these_kj_per_mol": 86}
{"isomer": "C[C@H]1SCOC[C@@H]1C(=O)c1ccc2ncnnc2c1", "enthalpy_above_the_lowest_of_these_kj_per_mol": 107}
{"isomer": "Cc1cccc(S(C)(=O)=O)c1/N=N/c1ccncc1", "enthalpy_above_the_lowest_of_these_kj_per_mol": 141}
{"isomer": "O=C(Nc1ccoc1)[C@]12CNCC[C@H]1c1scnc12", "enthalpy_above_the_lowest_of_these_kj_per_mol": 164}
{"isomer": "C=C[C@H]1S[C@@H]1OC(=O)c1ccc([C@H](C)CC#N)nn1", "enthalpy_above_the_lowest_of_these_kj_per_mol": 180}
{"isomer": "C[C@H](C[C@H](O)C#Cc1ccccc1)Oc1nnsn1", "enthalpy_above_the_lowest_of_these_kj_per_mol": 214}

**C17H26ClN3O2 (±1.4 kJ/mol)**

{"isomer": "CC[C@H](CO)[C@H]1C[C@](N)(Cl)CCC[C@H]1NC(=O)c1ccccn1", "enthalpy_above_the_lowest_of_these_kj_per_mol": 0}
{"isomer": "CC[C@H](CO)[C@H]1C[C@](N)(Cl)CCC[C@@H]1NC(=O)c1ccccn1", "enthalpy_above_the_lowest_of_these_kj_per_mol": 6}
{"isomer": "CC[C@H](CO)[C@H]1C[C@@](N)(Cl)CCC[C@H]1NC(=O)c1ccccn1", "enthalpy_above_the_lowest_of_these_kj_per_mol": 11}
{"isomer": "CC[C@H](CO)[C@H]1C[C@@](N)(Cl)CCC[C@@H]1NC(=O)c1ccccn1", "enthalpy_above_the_lowest_of_these_kj_per_mol": 15}

**C12H16O2 (±1 kJ/mol)**

{"isomer": "OCC[C@H](O)/C=C/Cc1ccccc1", "enthalpy_above_the_lowest_of_these_kj_per_mol": 0}
{"isomer": "OCC[C@H](O)/C=C\\Cc1ccccc1", "enthalpy_above_the_lowest_of_these_kj_per_mol": 4}